**Conformers, computed (gas phase, atoms numbered as in the SMILES, hydrogens last, ±0.1 kcal/mol)**

C=CCC(=O)OCC(C)(C)C

conformer: shape | ΔE (kcal/mol)
- 1: C1-C2-C3-C4 -129°; C2-C3-C4-O5 -14°; C3-C4-O6-C7 179°; C4-O6-C7-C8 -179°; O6-C7-C8-C9 -60° | 0.00
- 2: C1-C2-C3-C4 -117°; C2-C3-C4-O5 -79°; C3-C4-O6-C7 -174°; C4-O6-C7-C8 104°; O6-C7-C8-C9 179° | 0.17
- 3: C1-C2-C3-C4 -126°; C2-C3-C4-O5 -59°; C3-C4-O6-C7 -180°; C4-O6-C7-C8 175°; O6-C7-C8-C9 -62° | 0.23
- 4: C1-C2-C3-C4 120°; C2-C3-C4-O5 81°; C3-C4-O6-C7 177°; C4-O6-C7-C8 -175°; O6-C7-C8-C9 -179° | 0.27
- 5: C1-C2-C3-C4 -128°; C2-C3-C4-O5 -14°; C3-C4-O6-C7 179°; C4-O6-C7-C8 -104°; O6-C7-C8-C9 -59° | 0.31

C=CCC(=O)OCC(F)(F)F

- 1: C1-C2-C3-C4 -129°; C2-C3-C4-O5 -13°; C3-C4-O6-C7 178°; C4-O6-C7-C8 -179°; O6-C7-C8-F9 -179° | 0.00
- 2: C1-C2-C3-C4 -129°; C2-C3-C4-O5 -14°; C3-C4-O6-C7 176°; C4-O6-C7-C8 -103°; O6-C7-C8-F9 59° | 0.08
- 3: C1-C2-C3-C4 -116°; C2-C3-C4-O5 115°; C3-C4-O6-C7 178°; C4-O6-C7-C8 178°; O6-C7-C8-F9 60° | 0.16
- 4: C1-C2-C3-C4 -130°; C2-C3-C4-O5 -11°; C3-C4-O6-C7 -179°; C4-O6-C7-C8 104°; O6-C7-C8-F9 -180° | 0.21
- 5: C1-C2-C3-C4 -126°; C2-C3-C4-O5 -40°; C3-C4-O6-C7 178°; C4-O6-C7-C8 171°; O6-C7-C8-F9 -61° | 0.22